Bond lengths and angles (computed, isolated molecules, atoms numbered as in the SMILES, hydrogens last):

CS[C@H]1C[C@@H](C(N)=O)OC1=O:

bond	length (Å)
C1-S2	1.801
S2-C3	1.797
C3-C4	1.522
C4-C5	1.528
C5-C6	1.515
C6-N7	1.348
C6=O8	1.215
C5-O9	1.437
O9-C10	1.364
C10=O11	1.193
C10-C3	1.523

angle	value (degrees)
C1-S2-C3	100.3
S2-C3-C4	111.8
S2-C3-C10	114.2
C4-C3-C10	103.0
C3-C4-C5	102.0
C4-C5-C6	112.2
C4-C5-O9	105.5
C6-C5-O9	111.5
C5-C6-N7	115.9
C5-C6-O8	119.2
N7-C6-O8	124.9
C5-O9-C10	110.7
O9-C10-O11	121.9
O9-C10-C3	109.0

CS[C@H]1C[C@H](C=O)C(=O)O1:

bond	length (Å)
C1-S2	1.801
S2-C3	1.800
C3-C4	1.528
C4-C5	1.517
C5-C6	1.512
C6=O7	1.205
C5-C8	1.522
C8=O9	1.194
C8-O10	1.355
O10-C3	1.439

angle	value (degrees)
C1-S2-C3	98.8
S2-C3-C4	109.8
S2-C3-O10	111.2
C4-C3-O10	105.6
C3-C4-C5	102.2
C4-C5-C6	115.7
C4-C5-C8	104.1
C6-C5-C8	110.2
C5-C6-O7	123.0
C5-C8-O9	127.6
C5-C8-O10	109.3
O9-C8-O10	123.1
C8-O10-C3	110.5

CS[C@H]1C[C@@H](C=O)C(=O)O1:

bond	length (Å)
C1-S2	1.801
S2-C3	1.781
C3-C4	1.527
C4-C5	1.517
C5-C6	1.512
C6=O7	1.204
C5-C8	1.523
C8=O9	1.195
C8-O10	1.350
O10-C3	1.447

angle	value (degrees)
C1-S2-C3	99.1
S2-C3-C4	111.3
S2-C3-O10	111.1
C4-C3-O10	106.0
C3-C4-C5	102.8
C4-C5-C6	115.7
C4-C5-C8	104.2
C6-C5-C8	110.5
C5-C6-O7	123.0
C5-C8-O9	127.3
C5-C8-O10	109.4
O9-C8-O10	123.3
C8-O10-C3	111.0

CS[C@H]1C[C@@H](CN)C(=O)O1:

bond	length (Å)
C1-S2	1.802
S2-C3	1.782
C3-C4	1.525
C4-C5	1.521
C5-C6	1.521
C6-N7	1.459
C5-C8	1.518
C8=O9	1.198
C8-O10	1.354
O10-C3	1.445

angle	value (degrees)
C1-S2-C3	99.0
S2-C3-C4	111.7
S2-C3-O10	111.1
C4-C3-O10	105.6
C3-C4-C5	102.5
C4-C5-C6	116.4
C4-C5-C8	102.5
C6-C5-C8	111.2
C5-C6-N7	110.0
C5-C8-O9	127.6
C5-C8-O10	109.9
O9-C8-O10	122.5
C8-O10-C3	110.4

CS[C@H]1C[C@@H](CO)C(=O)O1:

bond	length (Å)
C1-S2	1.802
S2-C3	1.781
C3-C4	1.526
C4-C5	1.522
C5-C6	1.522
C6-O7	1.407
C5-C8	1.515
C8=O9	1.201
C8-O10	1.351
O10-C3	1.447

angle	value (degrees)
C1-S2-C3	99.3
S2-C3-C4	111.5
S2-C3-O10	111.2
C4-C3-O10	105.5
C3-C4-C5	102.6
C4-C5-C6	116.0
C4-C5-C8	102.5
C6-C5-C8	111.1
C5-C6-O7	111.9
C5-C8-O9	127.4
C5-C8-O10	110.3
O9-C8-O10	122.3
C8-O10-C3	110.3

CS[C@H]1C[C@H](Cc2ccccc2)C(=O)O1:

bond	length (Å)
C1-S2	1.801
S2-C3	1.802
C3-C4	1.527
C4-C5	1.524
C5-C6	1.532
C6-C7	1.505
C7:C8	1.396
C8:C9	1.391
C9:C10	1.391
C10:C11	1.390
C11:C12	1.391
C5-C13	1.518
C13=O14	1.196
C13-O15	1.359
O15-C3	1.435
C12:C7	1.395

angle	value (degrees)
C1-S2-C3	98.7
S2-C3-C4	110.1
S2-C3-O15	111.4
C4-C3-O15	105.4
C3-C4-C5	102.4
C4-C5-C6	117.3
C4-C5-C13	102.9
C6-C5-C13	112.4
C5-C6-C7	113.8
C6-C7-C8	120.9
C6-C7-C12	120.4
C8-C7-C12	118.6
C7-C8-C9	120.5
C8-C9-C10	120.3